Computed forces (±0.009 eV/Å), one bond to hydrogen stretched or pressed. Atoms in the order of the SMILES, hydrogens last

molecule,bond,relaxed length (Å),length (Å),"force on H, away from its neighbour (eV/Å)",energy above the relaxed shape (eV)
C=CC=C=O,C1–H7,1.08,0.95,6.69,0.38
Nc1ccc(P(=O)(O)O)o1,C4–H14,1.08,1.30,-4.38,0.57